**Calculated acidities of COB(O)NNc1c(Cl)ccc(C)c1N(C)C(=O)OCN (gas phase, 298.15 K, from a machine-learned potential, ±3 kJ/mol)**

ion formed: atom, deprotonation enthalpy (kJ/mol)
COB([O-])NNc1c(Cl)ccc(C)c1N(C)C(=O)OCN: O, 1462.8
COB(O)N[N-]c1c(Cl)ccc(C)c1N(C)C(=O)OCN: N, 1462.8
COB(O)[N-]Nc1c(Cl)ccc(C)c1N(C)C(=O)OCN: N, 1508.4